Enthalpies of isomers of C3H2N2O2, computed (isolated molecules, 298.15 K, from a machine-learned potential, ±0.3 kcal/mol):

isomer      relative enthalpy (kcal/mol)
O=Cc1ncon1  0.0
O=Cc1cnno1  13.5